**Geometry of C=C/C=C(/OC)C(=O)N(C)C, C8H13NO2, computed (isolated molecules, Å, at the energy minimum)**

24
C=C/C=C(/OC)C(=O)N(C)C C8H13NO2
C 1.5604 -1.6733 -0.8916
O -1.0670 0.9842 -1.1231
C -0.7060 1.6029 -2.3447
H 1.0938 -0.0972 -2.3021
H -0.9957 2.2845 1.6506
C -0.2350 1.5026 1.6497
C -1.4456 -0.2586 2.8635
H -2.1550 0.4924 3.2125
H 0.2975 2.0288 -2.2822
H 3.2111 -2.9639 -1.1494
C -0.2953 -0.0609 -0.7251
H -1.9588 -1.1961 2.6813
N -0.8364 0.1869 1.6285
H 0.4112 1.6402 0.7897
C 0.7762 -0.5493 -1.3723
C 2.6503 -2.1225 -1.5269
H -0.6873 -0.4069 3.6341
C -0.8183 -0.6473 0.5599
H 2.9979 -1.6597 -2.4412
H -1.4318 2.3920 -2.5075
H -0.7444 0.8885 -3.1679
O -1.2148 -1.8026 0.6006
H 1.2238 -2.1660 0.0111
H 0.3690 1.6012 2.5524

Rotational constants (GHz): 1.304, 0.838, 0.619